Bond lengths and angles (calculated, gas phase, atoms numbered as in the SMILES, hydrogens last)

**CC(C)[C@@H]1CC[C@@H]1Br**

bond: length (Å)
C1-C2: 1.524
C2-C3: 1.523
C2-C4: 1.513
C4-C5: 1.546
C5-C6: 1.545
C6-C7: 1.537
C7-Br8: 1.952
C7-C4: 1.547

angle: value (degrees)
C1-C2-C3: 111.2
C1-C2-C4: 109.9
C3-C2-C4: 110.6
C2-C4-C5: 120.7
C2-C4-C7: 122.2
C5-C4-C7: 88.3
C4-C5-C6: 88.1
C5-C6-C7: 88.6
C6-C7-Br8: 111.0
C6-C7-C4: 88.3
Br8-C7-C4: 113.7

**CC(C)[C@@H]1CC[C@@H]1C#N**

bond: length (Å)
C1-C2: 1.524
C2-C3: 1.523
C2-C4: 1.514
C4-C5: 1.544
C5-C6: 1.542
C6-C7: 1.554
C7-C8: 1.458
C8#N9: 1.157
C7-C4: 1.563

angle: value (degrees)
C1-C2-C3: 111.2
C1-C2-C4: 110.0
C3-C2-C4: 110.7
C2-C4-C5: 119.9
C2-C4-C7: 120.0
C5-C4-C7: 88.3
C4-C5-C6: 88.6
C5-C6-C7: 88.7
C6-C7-C8: 112.0
C6-C7-C4: 87.6
C8-C7-C4: 112.6
C7-C8-N9: 178.7

**CC(C)[C@@H]1CC[C@@H]1C(=O)O**

bond: length (Å)
C1-C2: 1.524
C2-C3: 1.524
C2-C4: 1.516
C4-C5: 1.544
C5-C6: 1.542
C6-C7: 1.544
C7-C8: 1.498
C8=O9: 1.205
C8-O10: 1.352
C7-C4: 1.571

angle: value (degrees)
C1-C2-C3: 110.7
C1-C2-C4: 109.8
C3-C2-C4: 111.1
C2-C4-C5: 119.7
C2-C4-C7: 121.0
C5-C4-C7: 88.4
C4-C5-C6: 88.6
C5-C6-C7: 89.4
C6-C7-C8: 112.2
C6-C7-C4: 87.6
C8-C7-C4: 111.9
C7-C8-O9: 126.0
C7-C8-O10: 112.1
O9-C8-O10: 121.9

**CC(C)[C@@H]1CC[C@H]1C(C)(C)C**

bond: length (Å)
C1-C2: 1.524
C2-C3: 1.524
C2-C4: 1.524
C4-C5: 1.550
C5-C6: 1.543
C6-C7: 1.551
C7-C8: 1.534
C8-C9: 1.529
C8-C10: 1.528
C8-C11: 1.528
C7-C4: 1.556

angle: value (degrees)
C1-C2-C3: 109.9
C1-C2-C4: 111.2
C3-C2-C4: 110.7
C2-C4-C5: 114.4
C2-C4-C7: 114.7
C5-C4-C7: 89.2
C4-C5-C6: 89.6
C5-C6-C7: 89.7
C6-C7-C8: 116.4
C6-C7-C4: 89.1
C8-C7-C4: 117.1
C7-C8-C9: 112.4
C7-C8-C10: 109.0
C7-C8-C11: 108.6

**CC(C)[C@@H]1CC[C@H]1C(C)C**

bond: length (Å)
C1-C2: 1.524
C2-C3: 1.524
C2-C4: 1.516
C4-C5: 1.545
C5-C6: 1.543
C6-C7: 1.547
C7-C8: 1.525
C8-C9: 1.526
C8-C10: 1.524
C7-C4: 1.551

angle: value (degrees)
C1-C2-C3: 110.9
C1-C2-C4: 110.4
C3-C2-C4: 111.3
C2-C4-C5: 118.6
C2-C4-C7: 119.7
C5-C4-C7: 88.0
C4-C5-C6: 88.6
C5-C6-C7: 88.2
C6-C7-C8: 119.7
C6-C7-C4: 88.2
C8-C7-C4: 122.6
C7-C8-C9: 109.3
C7-C8-C10: 113.7
C9-C8-C10: 110.4

**CC(C)[C@@H]1CC[C@@H]1CCO**

bond: length (Å)
C1-C2: 1.524
C2-C3: 1.524
C2-C4: 1.516
C4-C5: 1.544
C5-C6: 1.544
C6-C7: 1.550
C7-C8: 1.521
C8-C9: 1.514
C9-O10: 1.424
C7-C4: 1.557

angle: value (degrees)
C1-C2-C3: 110.7
C1-C2-C4: 110.6
C3-C2-C4: 110.3
C2-C4-C5: 119.9
C2-C4-C7: 120.9
C5-C4-C7: 88.5
C4-C5-C6: 88.2
C5-C6-C7: 88.8
C6-C7-C8: 112.4
C6-C7-C4: 87.5
C8-C7-C4: 114.8
C7-C8-C9: 112.2
C8-C9-O10: 107.8